Computed conformers (isolated molecules, atoms numbered as in the SMILES, hydrogens last, ±0.4 kJ/mol)

**CC(C)(C)[C@H](O)/C=C/c1ccc(Cl)cc1**

conformer: shape, ΔE (kJ/mol)
1: C1-C2-C5-O6 -58°; C2-C5-O6-H26 -176°; C2-C5-C7-C8 -119°; C7-C8-C9-C10 -9°, 0.00
2: C1-C2-C5-O6 -176°; C2-C5-O6-H26 65°; C2-C5-C7-C8 120°; C7-C8-C9-C10 -12°, 4.85
3: C1-C2-C5-O6 64°; C2-C5-O6-H26 -67°; C2-C5-C7-C8 132°; C7-C8-C9-C10 16°, 5.54
4: C1-C2-C5-O6 61°; C2-C5-O6-H26 -81°; C2-C5-C7-C8 6°; C7-C8-C9-C10 -6°, 21.13
5: C1-C2-C5-O6 -176°; C2-C5-O6-H26 -82°; C2-C5-C7-C8 8°; C7-C8-C9-C10 -165°, 21.20

**CC(C)(C)[C@H](O)/C=C\c1ccc(Cl)cc1**

1: C1-C2-C5-O6 -59°; C2-C5-O6-H26 -93°; C2-C5-C7-C8 -146°; C7-C8-C9-C10 -33°, 0.00
2: C1-C2-C5-O6 63°; C2-C5-O6-H26 -178°; C2-C5-C7-C8 -127°; C7-C8-C9-C10 -137°, 0.91
3: C1-C2-C5-O6 63°; C2-C5-O6-H26 -172°; C2-C5-C7-C8 -111°; C7-C8-C9-C10 128°, 1.90
4: C1-C2-C5-O6 -176°; C2-C5-O6-H26 62°; C2-C5-C7-C8 -106°; C7-C8-C9-C10 -54°, 4.05

**C[C@H](c1ccncc1)[C@H]1N[C@H]2[C@H](C[C@H]3CCCCNC3)CO[C@@]21Cl**

1: C1-C2-C3-C4 147°; C1-C2-C9-N10 -169°; C11-C12-C13-C14 81°; C12-C13-C14-C15 177°, 0.00
2: C1-C2-C3-C4 -39°; C1-C2-C9-N10 -170°; C11-C12-C13-C14 79°; C12-C13-C14-C15 177°, 4.28
3: C1-C2-C3-C4 -46°; C1-C2-C9-N10 -168°; C11-C12-C13-C14 -170°; C12-C13-C14-C15 177°, 5.14
4: C1-C2-C3-C4 123°; C1-C2-C9-N10 -174°; C11-C12-C13-C14 74°; C12-C13-C14-C15 -75°, 14.15
5: C1-C2-C3-C4 145°; C1-C2-C9-N10 -170°; C11-C12-C13-C14 61°; C12-C13-C14-C15 65°, 16.70

**C[C@H](c1ccncc1)[C@H]1N[C@H]2[C@@H](C[C@@H]3CCCCNC3)CO[C@]21Cl**

1: C1-C2-C3-C4 -40°; C1-C2-C9-N10 -169°; C11-C12-C13-C14 172°; C12-C13-C14-C15 -170°, 0.00
2: C1-C2-C3-C4 -39°; C1-C2-C9-N10 -169°; C11-C12-C13-C14 -84°; C12-C13-C14-C15 -176°, 7.16
3: C1-C2-C3-C4 125°; C1-C2-C9-N10 -48°; C11-C12-C13-C14 -63°; C12-C13-C14-C15 -57°, 9.36
4: C1-C2-C3-C4 137°; C1-C2-C9-N10 -169°; C11-C12-C13-C14 -174°; C12-C13-C14-C15 -81°, 9.41
5: C1-C2-C3-C4 136°; C1-C2-C9-N10 -170°; C11-C12-C13-C14 -174°; C12-C13-C14-C15 -79°, 12.52